Isomers, calculated (gas phase, 298.15 K, from a machine-learned potential, ±1 kJ/mol):

**C6H7NO4**

isomer: enthalpy above the lowest of these (kJ/mol)
O=CCC(=O)O/N=C/[C@@H]1CO1: 0.0
O=CCC(=O)O/N=C\[C@@H]1CO1: 2.2

**C11H13NO2**

O=C(C[C@@H]1C[C@@H]1NO)c1ccccc1: 0.0
O=C(C[C@@H]1C[C@H]1NO)c1ccccc1: 6.7

**C8H12O4S**

C=CC[C@@H]1C(=O)OC[C@H]1S(C)(=O)=O: 0.0
C=CC[C@@H]1C(=O)OC[C@@H]1S(C)(=O)=O: 9.8

**C10H8F3NO2**

O=C(/C=C/c1ccncc1)COC(F)(F)F: 0.0
O=C(/C=C\c1ccncc1)COC(F)(F)F: 18.6